# Computed reaction energies (isolated molecules, 298.15 K, from a machine-learned potential, ±0.6 kcal/mol)

| reaction | reaction enthalpy (kcal/mol) | Gibbs energy of reaction (kcal/mol) |
| --- | --- | --- |
| C=Cc1cocc1C(C)C + Br → CC(C)c1cocc1C(C)Br | -17.1 | -6.6 |